## Reaction energies (calculated, isolated molecules, 298.15 K, ±0.04 eV)

reaction: type | reaction enthalpy (eV) | ΔG (eV) | log10 K
NCc1c[nH]c2cc(Cc3ccccc3)ccc12 + ClCl (chlorine) -> NCc1c[nH]c2cc(Cc3ccc(Cl)cc3)ccc12 + Cl (hydrogen chloride): chlorination of the aromatic ring | -1.284 | -1.252 | 21.2
NCc1c[nH]c2cc(Cc3ccccc3)ccc12 + C (methane) -> CN (methylamine) + Cc1c[nH]c2cc(Cc3ccccc3)ccc12: exchange of groups with methane | 0.172 | 0.076 | -1.3
NCc1c[nH]c2cc(Cc3ccccc3)ccc12 + ClCl (chlorine) -> NCc1c[nH]c2cc(Cc3ccccc3)cc(Cl)c12 + Cl (hydrogen chloride): chlorination of the aromatic ring | -1.323 | -1.278 | 21.6
NCc1c[nH]c2cc(Cc3ccccc3)ccc12 + O[N+](=O)[O-] (nitric acid) -> NCc1c[nH]c2cc(Cc3ccccc3)c([N+](=O)[O-])cc12 + O (water): nitration of the aromatic ring with nitric acid | -1.300 | -1.209 | 20.4
NCc1c[nH]c2cc(Cc3ccccc3)ccc12 + C (methane) -> Cc1ccc2c(CN)c[nH]c2c1 + Cc1ccccc1 (toluene): exchange of groups with methane | 0.120 | -0.057 | 1.0
NCc1c[nH]c2cc(Cc3ccccc3)ccc12 + O[N+](=O)[O-] (nitric acid) -> NCc1c[nH]c2cc(Cc3ccc([N+](=O)[O-])cc3)ccc12 + O (water): nitration of the aromatic ring with nitric acid | -1.357 | -1.284 | 21.7
NCc1c[nH]c2cc(Cc3ccccc3)ccc12 + ClCl (chlorine) -> NC(Cl)c1c[nH]c2cc(Cc3ccccc3)ccc12 + Cl (hydrogen chloride): chlorination of a saturated carbon | -1.499 | -1.455 | 24.6
NCc1c[nH]c2cc(Cc3ccccc3)ccc12 + ClCl (chlorine) -> NCc1c[nH]c2cc(C(Cl)c3ccccc3)ccc12 + Cl (hydrogen chloride): chlorination of a saturated carbon | -1.248 | -1.211 | 20.5
CP(CC(N)=O)c1nc(O)nc(C(F)(F)F)n1 + ClCl (chlorine) -> CP(c1nc(O)nc(C(F)(F)F)n1)C(Cl)C(N)=O + Cl (hydrogen chloride): chlorination of a saturated carbon | -1.079 | -1.042 | 17.6
CP(CC(N)=O)c1nc(O)nc(C(F)(F)F)n1 + C (methane) -> Cc1nc(O)nc(P(C)CC(N)=O)n1 + FC(F)F (fluoroform): exchange of groups with methane | -0.163 | -0.272 | 4.6
CP(CC(N)=O)c1nc(O)nc(C(F)(F)F)n1 + ClCl (chlorine) -> NC(=O)CP(CCl)c1nc(O)nc(C(F)(F)F)n1 + Cl (hydrogen chloride): chlorination of a saturated carbon | -1.079 | -1.039 | 17.6
CP(CC(N)=O)c1nc(O)nc(C(F)(F)F)n1 + C (methane) -> CCP(C)c1nc(O)nc(C(F)(F)F)n1 + NC=O (formamide): exchange of groups with methane | 0.501 | 0.370 | -6.3
CP(CC(N)=O)c1nc(O)nc(C(F)(F)F)n1 + O (water) -> CP(CC(=O)O)c1nc(O)nc(C(F)(F)F)n1 + N (ammonia): hydrolysis of the C(=O)-N bond | 0.140 | 0.144 | -2.4
CNC12CCCCC1(NO)CCCS2 + OO (hydrogen peroxide) -> CNC12CCCCC1(NO)CCCS2=O + O (water): oxidation of the sulfur atom with hydrogen peroxide | -2.035 | -1.977 | 33.4
CNC12CCCCC1(NO)CCCS2 + ClCl (chlorine) -> CNC12CCCCC1(NO)CCC(Cl)S2 + Cl (hydrogen chloride): chlorination of a saturated carbon | -1.240 | -1.222 | 20.7
CNC12CCCCC1(NO)CCCS2 + ClCl (chlorine) -> ONC12CCCCC1(NCCl)SCCC2 + Cl (hydrogen chloride): chlorination of a saturated carbon | -1.153 | -1.130 | 19.1